## Proton affinities, computed (isolated molecules, 298.15 K, ±0.5 kcal/mol)

### COC(=O)C=COCC=O

ion formed,atom,proton affinity (kcal/mol)
COC(=[OH+])C=COCC=O,O,208.8
C[OH+]C(=O)C=COCC=O,O,196.2

### COC(=O)C=COCCO

ion formed,atom,proton affinity (kcal/mol)
COC(=[OH+])C=COCCO,O,214.9
C[OH+]C(=O)C=COCCO,O,195.8
COC(=O)C=C[OH+]CCO,O,186.1

### COC(=O)COC=CC(C)C

ion formed,atom,proton affinity (kcal/mol)
COC(=[OH+])COC=CC(C)C,O,202.7
COC(=O)C[OH+]C=CC(C)C,O,196.9
C[OH+]C(=O)COC=CC(C)C,O,183.8

### COC=CC1CCC1

ion formed,atom,proton affinity (kcal/mol)
C[OH+]C=CC1CCC1,O,187.8

### COC=CCC(C)=O

ion formed,atom,proton affinity (kcal/mol)
COC=CCC(C)=[OH+],O,211.8

### COC=CCl

ion formed,atom,proton affinity (kcal/mol)
C[OH+]C=CCl,O,182.4

### COC=CF

ion formed,atom,proton affinity (kcal/mol)
C[OH+]C=CF,O,180.9

### COC=CNC(C)=O

ion formed,atom,proton affinity (kcal/mol)
COC=CNC(C)=[OH+],O,218.2

### COC=COCC(N)=O

ion formed,atom,proton affinity (kcal/mol)
COC=COCC(N)=[OH+],O,217.4

### COC=COCF

ion formed,atom,proton affinity (kcal/mol)
C[OH+]C=COCF,O,190.0
COC=C[OH+]CF,O,185.7

### COC=COCc1ccc([N+](=O)[O-])cc1

ion formed,atom,proton affinity (kcal/mol)
COC=C[OH+]Cc1ccc([N+](=O)[O-])cc1,O,193.7
C[OH+]C=COCc1ccc([N+](=O)[O-])cc1,O,191.4

### COC=C[SiH3]

ion formed,atom,proton affinity (kcal/mol)
C[OH+]C=C[SiH3],O,183.6